**Conformers (calculated, gas phase, atoms numbered as in the SMILES, hydrogens last, ±0.4 kJ/mol)**

C=C(C)COC(=O)/C=C/CF

| conformer | shape | relative energy (kJ/mol) |
| --- | --- | --- |
| 1 | C1-C2-C4-O5 122°; C2-C4-O5-C6 177°; C4-O5-C6-O7 -1°; O5-C6-C8-C9 -179°; C8-C9-C10-F11 0° | 0.00 |
| 2 | C1-C2-C4-O5 -124°; C2-C4-O5-C6 -100°; C4-O5-C6-O7 0°; O5-C6-C8-C9 -180°; C8-C9-C10-F11 0° | 0.72 |
| 3 | C1-C2-C4-O5 0°; C2-C4-O5-C6 -180°; C4-O5-C6-O7 0°; O5-C6-C8-C9 180°; C8-C9-C10-F11 0° | 0.92 |
| 4 | C1-C2-C4-O5 122°; C2-C4-O5-C6 177°; C4-O5-C6-O7 -1°; O5-C6-C8-C9 -1°; C8-C9-C10-F11 1° | 3.34 |
| 5 | C1-C2-C4-O5 0°; C2-C4-O5-C6 179°; C4-O5-C6-O7 0°; O5-C6-C8-C9 1°; C8-C9-C10-F11 0° | 4.46 |

C=C(C)COC(=O)/C=C\CF

| conformer | shape | relative energy (kJ/mol) |
| --- | --- | --- |
| 1 | C1-C2-C4-O5 -121°; C2-C4-O5-C6 -177°; C4-O5-C6-O7 0°; O5-C6-C8-C9 -179°; C8-C9-C10-F11 179° | 0.00 |
| 2 | C1-C2-C4-O5 -123°; C2-C4-O5-C6 -101°; C4-O5-C6-O7 0°; O5-C6-C8-C9 -179°; C8-C9-C10-F11 178° | 0.65 |
| 3 | C1-C2-C4-O5 -4°; C2-C4-O5-C6 -87°; C4-O5-C6-O7 -3°; O5-C6-C8-C9 -179°; C8-C9-C10-F11 179° | 0.77 |
| 4 | C1-C2-C4-O5 0°; C2-C4-O5-C6 180°; C4-O5-C6-O7 0°; O5-C6-C8-C9 -180°; C8-C9-C10-F11 180° | 0.98 |
| 5 | C1-C2-C4-O5 -117°; C2-C4-O5-C6 88°; C4-O5-C6-O7 3°; O5-C6-C8-C9 180°; C8-C9-C10-F11 -179° | 1.09 |

CC(C)(CCSc1ccccc1)OB(O)c1ccncc1

| conformer | shape | relative energy (kJ/mol) |
| --- | --- | --- |
| 1 | C1-C2-C4-C5 -56°; C2-C4-C5-S6 -164°; C4-C5-S6-C7 79°; C5-S6-C7-C8 177°; C1-C2-O13-B14 29° | 0.00 |
| 2 | C1-C2-C4-C5 -179°; C2-C4-C5-S6 173°; C4-C5-S6-C7 179°; C5-S6-C7-C8 72°; C1-C2-O13-B14 -63° | 1.02 |
| 3 | C1-C2-C4-C5 63°; C2-C4-C5-S6 -178°; C4-C5-S6-C7 -179°; C5-S6-C7-C8 119°; C1-C2-O13-B14 59° | 5.72 |
| 4 | C1-C2-C4-C5 -40°; C2-C4-C5-S6 -61°; C4-C5-S6-C7 -58°; C5-S6-C7-C8 150°; C1-C2-O13-B14 -174° | 6.10 |
| 5 | C1-C2-C4-C5 -170°; C2-C4-C5-S6 178°; C4-C5-S6-C7 -180°; C5-S6-C7-C8 -118°; C1-C2-O13-B14 66° | 9.45 |